Acidities (computed, gas phase, 298.15 K, ±0.5 kcal/mol):

O=CCCCO:

ion formed,atom,deprotonation enthalpy (kcal/mol)
O=C[CH-]CCO,C,351.4
O=CCCC[O-],O,367.9

O=CCCCP(=O)(O)O:

ion formed,atom,deprotonation enthalpy (kcal/mol)
O=CCCCP(=O)([O-])O,O,330.1

O=CCCCc1ccco1:

ion formed,atom,deprotonation enthalpy (kcal/mol)
O=C[CH-]CCc1ccco1,C,360.8